Conformers of COC(=O)CC(=O)C(=O)CCCO, calculated (gas phase, atoms numbered as in the SMILES, hydrogens last, ±0.004 eV)

conformer	shape	ΔE (eV)
1	C1-O2-C3-O4 0°; O2-C3-C5-C6 178°; C3-C5-C6-O7 122°; C5-C6-C8-O9 -36°; C6-C8-C10-C11 -158°; hydrogen bond O13-H···O4 2.08 Å	0.000
2	C1-O2-C3-O4 -3°; O2-C3-C5-C6 -26°; C3-C5-C6-O7 119°; C5-C6-C8-O9 0°; C6-C8-C10-C11 -92°; hydrogen bond O13-H···O7 2.07 Å	0.067
3	C1-O2-C3-O4 0°; O2-C3-C5-C6 -167°; C3-C5-C6-O7 -120°; C5-C6-C8-O9 19°; C6-C8-C10-C11 75°	0.083
4	C1-O2-C3-O4 -3°; O2-C3-C5-C6 -23°; C3-C5-C6-O7 121°; C5-C6-C8-O9 -14°; C6-C8-C10-C11 -88°; hydrogen bond O13-H···O9 2.12 Å	0.089
5	C1-O2-C3-O4 2°; O2-C3-C5-C6 27°; C3-C5-C6-O7 -123°; C5-C6-C8-O9 4°; C6-C8-C10-C11 -170°	0.096